Enthalpies of homolysis, computed (gas phase, 298.15 K, some bonds left out, ±2 kJ/mol)

CC(=O)CC(C)(CC(C)(C)C)c1nccc(OCCNC(C)=O)n1

| bond | radicals formed | enthalpy of homolysis (kJ/mol) |
| --- | --- | --- |
| C-H | CC(=O)CC(C)(CC(C)(C)C)c1nc[c]c(OCCNC(C)=O)n1 + hydrogen atom ([H]) | 477.7 |
| N-H | CC(=O)CC(C)(CC(C)(C)C)c1nccc(OCC[N]C(C)=O)n1 + hydrogen atom ([H]) | 459.3 |
| C-H | CC(=O)CC(C)(CC(C)(C)C)c1n[c]cc(OCCNC(C)=O)n1 + hydrogen atom ([H]) | 448.3 |
| C-O | CC(=O)CC(C)(CC(C)(C)C)c1n[c]ccn1 + CC(=O)NCC[O] | 437.6 |
| C-H | [CH2]C(C)(C)CC(C)(CC(C)=O)c1nccc(OCCNC(C)=O)n1 + hydrogen atom ([H]) | 425.3 |
| C-H | [CH2]C(CC(C)=O)(CC(C)(C)C)c1nccc(OCCNC(C)=O)n1 + hydrogen atom ([H]) | 420.3 |
| C-H | CC(=O)CC(C)(CC(C)(C)C)c1nccc(O[CH]CNC(C)=O)n1 + hydrogen atom ([H]) | 417.0 |
| C-H | CC(=O)CC(C)([CH]C(C)(C)C)c1nccc(OCCNC(C)=O)n1 + hydrogen atom ([H]) | 410.5 |
| C-H | [CH2]C(=O)NCCOc1ccnc(C(C)(CC(C)=O)CC(C)(C)C)n1 + hydrogen atom ([H]) | 407.8 |
| C-H | [CH2]C(=O)CC(C)(CC(C)(C)C)c1nccc(OCCNC(C)=O)n1 + hydrogen atom ([H]) | 403.4 |
| C-N | [CH2]COc1ccnc(C(C)(CC(C)=O)CC(C)(C)C)n1 + CC([NH])=O | 402.3 |
| C-N | CC(=O)CC(C)(CC(C)(C)C)c1nccc(OCC[NH])n1 + acetyl radical (C[C]=O) | 400.3 |
| C-C | C[C](CC(C)=O)CC(C)(C)C + CC(=O)NCCOc1ccn[c]n1 | 396.2 |
| C-H | CC(=O)[CH]C(C)(CC(C)(C)C)c1nccc(OCCNC(C)=O)n1 + hydrogen atom ([H]) | 385.2 |
| C-C | CC(=O)CC(C)(CC(C)(C)C)c1nccc(OCCN[C]=O)n1 + methyl radical ([CH3]) | 373.3 |
| C-C | methyl radical ([CH3]) + CC(=O)NCCOc1ccnc(C(C)(C[C]=O)CC(C)(C)C)n1 | 354.4 |
| C-C | acetyl radical (C[C]=O) + [CH2]C(C)(CC(C)(C)C)c1nccc(OCCNC(C)=O)n1 | 352.5 |
| C-C | [CH2]Oc1ccnc(C(C)(CC(C)=O)CC(C)(C)C)n1 + [CH2]NC(C)=O | 347.9 |
| C-O | CC(=O)CC(C)(CC(C)(C)C)c1nccc([O])n1 + [CH2]CNC(C)=O | 343.9 |
| C-C | [CH2]C(C)(CC(C)=O)c1nccc(OCCNC(C)=O)n1 + tert-butyl radical (C[C](C)C) | 339.9 |
| C-C | C[C](C)CC(C)(CC(C)=O)c1nccc(OCCNC(C)=O)n1 + methyl radical ([CH3]) | 339.4 |
| C-C | C[C](CC(C)=O)c1nccc(OCCNC(C)=O)n1 + [CH2]C(C)(C)C | 294.3 |
| C-C | CC(=O)C[C](CC(C)(C)C)c1nccc(OCCNC(C)=O)n1 + methyl radical ([CH3]) | 290.6 |
| C-C | [CH2]C(C)=O + C[C](CC(C)(C)C)c1nccc(OCCNC(C)=O)n1 | 274.6 |

CC(=O)CC1CCC1NN

| bond | radicals formed | enthalpy of homolysis (kJ/mol) |
| --- | --- | --- |
| C-H | CC(=O)CC1[CH]CC1NN + hydrogen atom ([H]) | 422.1 |
| C-H | CC(=O)CC1C[CH]C1NN + hydrogen atom ([H]) | 421.2 |
| C-H | CC(=O)C[C]1CCC1NN + hydrogen atom ([H]) | 417.6 |
| C-H | [CH2]C(=O)CC1CCC1NN + hydrogen atom ([H]) | 405.0 |
| C-H | CC(=O)CC1CC[C]1NN + hydrogen atom ([H]) | 392.8 |
| C-H | CC(=O)[CH]C1CCC1NN + hydrogen atom ([H]) | 376.4 |
| C-C | [CH2]C(C)=O + NNC1[CH]CC1 | 367.4 |
| C-C | methyl radical ([CH3]) + NNC1CCC1C[C]=O | 358.9 |
| C-C | acetyl radical (C[C]=O) + [CH2]C1CCC1NN | 354.3 |
| N-H | CC(=O)CC1CCC1N[NH] + hydrogen atom ([H]) | 348.8 |
| N-H | CC(=O)CC1CCC1[N]N + hydrogen atom ([H]) | 335.0 |
| C-N | CC(=O)CC1[CH]CC1 + [NH]N | 301.6 |
| N-N | CC(=O)CC1CCC1[NH] + amino radical ([NH2]) | 272.3 |

CC(=O)CCOC1CCC(C(N)=O)S1

| bond | radicals formed | enthalpy of homolysis (kJ/mol) |
| --- | --- | --- |
| N-H | CC(=O)CCOC1CCC(C([NH])=O)S1 + hydrogen atom ([H]) | 480.6 |
| C-N | CC(=O)CCOC1CCC([C]=O)S1 + amino radical ([NH2]) | 429.9 |
| C-H | CC(=O)CCOC1[CH]CC(C(N)=O)S1 + hydrogen atom ([H]) | 424.3 |
| C-H | CC(=O)CCOC1C[CH]C(C(N)=O)S1 + hydrogen atom ([H]) | 413.7 |
| C-H | [CH2]C(=O)CCOC1CCC(C(N)=O)S1 + hydrogen atom ([H]) | 403.4 |
| C-H | CC(=O)[CH]COC1CCC(C(N)=O)S1 + hydrogen atom ([H]) | 403.0 |
| C-H | CC(=O)C[CH]OC1CCC(C(N)=O)S1 + hydrogen atom ([H]) | 401.6 |
| C-H | CC(=O)CCO[C]1CCC(C(N)=O)S1 + hydrogen atom ([H]) | 401.2 |
| C-H | CC(=O)CCOC1CC[C](C(N)=O)S1 + hydrogen atom ([H]) | 365.4 |
| C-C | acetyl radical (C[C]=O) + [CH2]COC1CCC(C(N)=O)S1 | 364.9 |
| C-C | methyl radical ([CH3]) + NC(=O)C1CCC(OCC[C]=O)S1 | 361.0 |
| C-C | [CH2]C(C)=O + [CH2]OC1CCC(C(N)=O)S1 | 357.6 |
| C-O | [CH2]CC(C)=O + NC(=O)C1CCC([O])S1 | 356.9 |
| C-O | CC(=O)CC[O] + NC(=O)C1CC[CH]S1 | 355.8 |
| C-C | CC(=O)CCOC1CC[CH]S1 + N[C]=O | 347.2 |

CC(=O)CCc1nc(NCO)ns1

| bond | radicals formed | enthalpy of homolysis (kJ/mol) |
| --- | --- | --- |
| C-N | CC(=O)CCc1n[c]ns1 + [NH]CO | 461.5 |
| O-H | CC(=O)CCc1nc(NC[O])ns1 + hydrogen atom ([H]) | 452.2 |
| C-C | [CH2]CC(C)=O + OCNc1n[c]sn1 | 447.6 |
| N-H | CC(=O)CCc1nc([N]CO)ns1 + hydrogen atom ([H]) | 410.1 |
| C-H | [CH2]C(=O)CCc1nc(NCO)ns1 + hydrogen atom ([H]) | 404.1 |
| C-H | CC(=O)CCc1nc(N[CH]O)ns1 + hydrogen atom ([H]) | 400.1 |
| C-H | CC(=O)[CH]Cc1nc(NCO)ns1 + hydrogen atom ([H]) | 391.8 |
| C-O | [CH2]Nc1nsc(CCC(C)=O)n1 + hydroxyl radical ([OH]) | 387.9 |
| C-H | CC(=O)C[CH]c1nc(NCO)ns1 + hydrogen atom ([H]) | 368.6 |
| C-C | methyl radical ([CH3]) + O=[C]CCc1nc(NCO)ns1 | 359.1 |
| C-C | acetyl radical (C[C]=O) + [CH2]Cc1nc(NCO)ns1 | 356.8 |
| C-N | CC(=O)CCc1nc([NH])ns1 + [CH2]O | 346.9 |
| C-C | [CH2]C(C)=O + [CH2]c1nc(NCO)ns1 | 309.3 |

CC(=O)CN(C)c1c(O)ccc2c1NC(C)C2

| bond | radicals formed | enthalpy of homolysis (kJ/mol) |
| --- | --- | --- |
| C-H | CC(=O)CN(C)c1c(O)[c]cc2c1NC(C)C2 + hydrogen atom ([H]) | 480.7 |
| C-H | CC(=O)CN(C)c1c(O)c[c]c2c1NC(C)C2 + hydrogen atom ([H]) | 471.5 |
| C-O | CC(=O)CN(C)c1[c]ccc2c1NC(C)C2 + hydroxyl radical ([OH]) | 469.3 |
| C-H | [CH2]C1Cc2ccc(O)c(N(C)CC(C)=O)c2N1 + hydrogen atom ([H]) | 426.4 |
| C-N | C[N]CC(C)=O + CC1Cc2ccc(O)[c]c2N1 | 411.6 |
| C-H | [CH2]C(=O)CN(C)c1c(O)ccc2c1NC(C)C2 + hydrogen atom ([H]) | 403.7 |
| C-H | [CH2]N(CC(C)=O)c1c(O)ccc2c1NC(C)C2 + hydrogen atom ([H]) | 380.9 |
| C-H | C[C]1Cc2ccc(O)c(N(C)CC(C)=O)c2N1 + hydrogen atom ([H]) | 379.0 |
| C-H | CC(=O)CN(C)c1c(O)ccc2c1NC(C)[CH]2 + hydrogen atom ([H]) | 358.1 |
| C-C | methyl radical ([CH3]) + CC1Cc2ccc(O)c(N(C)C[C]=O)c2N1 | 358.0 |
| N-H | CC(=O)CN(C)c1c(O)ccc2c1[N]C(C)C2 + hydrogen atom ([H]) | 349.0 |
| O-H | CC(=O)CN(C)c1c([O])ccc2c1NC(C)C2 + hydrogen atom ([H]) | 347.7 |
| C-C | CC(=O)CN(C)c1c(O)ccc2c1N[CH]C2 + methyl radical ([CH3]) | 343.5 |
| C-H | CC(=O)[CH]N(C)c1c(O)ccc2c1NC(C)C2 + hydrogen atom ([H]) | 337.4 |
| C-C | acetyl radical (C[C]=O) + [CH2]N(C)c1c(O)ccc2c1NC(C)C2 | 319.0 |
| C-N | CC(=O)C[N]c1c(O)ccc2c1NC(C)C2 + methyl radical ([CH3]) | 257.3 |
| C-N | [CH2]C(C)=O + C[N]c1c(O)ccc2c1NC(C)C2 | 248.2 |

CC(=O)CNC1NCCCN1

| bond | radicals formed | enthalpy of homolysis (kJ/mol) |
| --- | --- | --- |
| C-H | CC(=O)CNC1NC[CH]CN1 + hydrogen atom ([H]) | 426.1 |
| N-H | CC(=O)C[N]C1NCCCN1 + hydrogen atom ([H]) | 418.2 |
| C-H | [CH2]C(=O)CNC1NCCCN1 + hydrogen atom ([H]) | 413.2 |
| N-H | CC(=O)CNC1[N]CCCN1 + hydrogen atom ([H]) | 408.7 |
| C-H | CC(=O)CNC1N[CH]CCN1 + hydrogen atom ([H]) | 384.4 |
| C-H | CC(=O)CN[C]1NCCCN1 + hydrogen atom ([H]) | 376.3 |
| C-C | methyl radical ([CH3]) + O=[C]CNC1NCCCN1 | 354.8 |
| C-N | CC(=O)C[NH] + [CH]1NCCCN1 | 343.7 |
| C-N | [CH2]C(C)=O + [NH]C1NCCCN1 | 339.9 |
| C-C | acetyl radical (C[C]=O) + [CH2]NC1NCCCN1 | 327.7 |
| C-H | CC(=O)[CH]NC1NCCCN1 + hydrogen atom ([H]) | 326.5 |